## Conformers (computed, isolated molecules, atoms numbered as in the SMILES, hydrogens last, ±0.1 kcal/mol)

### CO/C(Cc1ccncc1)=N/CBr

{"conformer": "1", "shape": "C1-O2-C3-C4 179°; O2-C3-C4-C5 -99°; C3-C4-C5-C6 -133°; C3-N11-C12-Br13 82°", "delta_e_kcal_per_mol": 0.00}
{"conformer": "2", "shape": "C1-O2-C3-C4 180°; O2-C3-C4-C5 -50°; C3-C4-C5-C6 97°; C3-N11-C12-Br13 -82°", "delta_e_kcal_per_mol": 0.71}
{"conformer": "3", "shape": "C1-O2-C3-C4 179°; O2-C3-C4-C5 -62°; C3-C4-C5-C6 149°; C3-N11-C12-Br13 -76°", "delta_e_kcal_per_mol": 1.06}
{"conformer": "4", "shape": "C1-O2-C3-C4 178°; O2-C3-C4-C5 -107°; C3-C4-C5-C6 -131°; C3-N11-C12-Br13 -102°", "delta_e_kcal_per_mol": 1.28}

### CO/C(Cc1ccncc1)=N/CC(C)=O

{"conformer": "1", "shape": "C1-O2-C3-C4 176°; O2-C3-C4-C5 -96°; C3-C4-C5-C6 -109°; C3-N11-C12-C13 -97°; N11-C12-C13-C14 -13°", "delta_e_kcal_per_mol": 0.00}
{"conformer": "2", "shape": "C1-O2-C3-C4 178°; O2-C3-C4-C5 -99°; C3-C4-C5-C6 51°; C3-N11-C12-C13 87°; N11-C12-C13-C14 66°", "delta_e_kcal_per_mol": 0.88}
{"conformer": "3", "shape": "C1-O2-C3-C4 -180°; O2-C3-C4-C5 -45°; C3-C4-C5-C6 -78°; C3-N11-C12-C13 -79°; N11-C12-C13-C14 -159°", "delta_e_kcal_per_mol": 0.95}
{"conformer": "4", "shape": "C1-O2-C3-C4 179°; O2-C3-C4-C5 -118°; C3-C4-C5-C6 -147°; C3-N11-C12-C13 -104°; N11-C12-C13-C14 171°", "delta_e_kcal_per_mol": 1.21}
{"conformer": "5", "shape": "C1-O2-C3-C4 178°; O2-C3-C4-C5 -67°; C3-C4-C5-C6 -49°; C3-N11-C12-C13 75°; N11-C12-C13-C14 158°", "delta_e_kcal_per_mol": 1.23}

### CO/C(Cc1ccncc1)=N\CC(C)=O

{"conformer": "1", "shape": "C1-O2-C3-C4 -9°; O2-C3-C4-C5 -71°; C3-C4-C5-C6 156°; C3-N11-C12-C13 80°; N11-C12-C13-C14 168°", "delta_e_kcal_per_mol": 0.00}
{"conformer": "2", "shape": "C1-O2-C3-C4 -30°; O2-C3-C4-C5 -62°; C3-C4-C5-C6 -42°; C3-N11-C12-C13 -69°; N11-C12-C13-C14 -173°", "delta_e_kcal_per_mol": 0.92}
{"conformer": "3", "shape": "C1-O2-C3-C4 9°; O2-C3-C4-C5 73°; C3-C4-C5-C6 -144°; C3-N11-C12-C13 -178°; N11-C12-C13-C14 -24°", "delta_e_kcal_per_mol": 1.47}
{"conformer": "4", "shape": "C1-O2-C3-C4 -10°; O2-C3-C4-C5 -75°; C3-C4-C5-C6 140°; C3-N11-C12-C13 178°; N11-C12-C13-C14 -28°", "delta_e_kcal_per_mol": 1.55}

### CO/C(Cc1ccncc1)=N/CCl

{"conformer": "1", "shape": "C1-O2-C3-C4 178°; O2-C3-C4-C5 -99°; C3-C4-C5-C6 48°; C3-N11-C12-Cl13 81°", "delta_e_kcal_per_mol": 0.00}
{"conformer": "2", "shape": "C1-O2-C3-C4 179°; O2-C3-C4-C5 -100°; C3-C4-C5-C6 38°; C3-N11-C12-Cl13 82°", "delta_e_kcal_per_mol": 0.08}
{"conformer": "3", "shape": "C1-O2-C3-C4 179°; O2-C3-C4-C5 -54°; C3-C4-C5-C6 -79°; C3-N11-C12-Cl13 -80°", "delta_e_kcal_per_mol": 0.55}
{"conformer": "4", "shape": "C1-O2-C3-C4 -178°; O2-C3-C4-C5 68°; C3-C4-C5-C6 59°; C3-N11-C12-Cl13 -78°", "delta_e_kcal_per_mol": 0.91}
{"conformer": "5", "shape": "C1-O2-C3-C4 177°; O2-C3-C4-C5 -108°; C3-C4-C5-C6 46°; C3-N11-C12-Cl13 -104°", "delta_e_kcal_per_mol": 1.37}

### CO/C(Cc1ccncc1)=N\CCl

{"conformer": "1", "shape": "C1-O2-C3-C4 8°; O2-C3-C4-C5 73°; C3-C4-C5-C6 -146°; C3-N11-C12-Cl13 -80°", "delta_e_kcal_per_mol": 0.00}
{"conformer": "2", "shape": "C1-O2-C3-C4 -12°; O2-C3-C4-C5 -73°; C3-C4-C5-C6 137°; C3-N11-C12-Cl13 -77°", "delta_e_kcal_per_mol": 0.63}
{"conformer": "3", "shape": "C1-O2-C3-C4 -9°; O2-C3-C4-C5 80°; C3-C4-C5-C6 -134°; C3-N11-C12-Cl13 -142°", "delta_e_kcal_per_mol": 1.36}

### CO/C(Cc1ccncc1)=N/C[SiH3]

{"conformer": "1", "shape": "C1-O2-C3-C4 -178°; O2-C3-C4-C5 103°; C3-C4-C5-C6 121°; C3-N11-C12-Si13 107°", "delta_e_kcal_per_mol": 0.00}
{"conformer": "2", "shape": "C1-O2-C3-C4 179°; O2-C3-C4-C5 -100°; C3-C4-C5-C6 -139°; C3-N11-C12-Si13 96°", "delta_e_kcal_per_mol": 0.57}